Reaction energies (calculated, gas phase, 298.15 K, machine-learned potential, ±3 kJ/mol)

| reaction | type | heat of reaction (kJ/mol) |
| --- | --- | --- |
| CC(N)C(=O)NCCO + ClCl → CC(N)C(=O)NCC(O)Cl + Cl | chlorination of a saturated carbon | -147.6 |
| CC(N)C(=O)NCCc1ccccc1 + C → CC + NCC(=O)NCCc1ccccc1 | exchange of groups with methane | 24.2 |
| CC(N)C(=O)NCN + ClCl → CC(N)C(=O)NC(N)Cl + Cl | chlorination of a saturated carbon | -135.8 |
| CC(N)C(=O)NCO + ClCl → CC(N)(Cl)C(=O)NCO + Cl | chlorination of a saturated carbon | -131.4 |
| CCC(N)C(=O)NCBr + C → CCC(C)N + O=CNCBr | exchange of groups with methane | 51.5 |
| CCC(N)C(=O)NCC(=O)O + ClCl → CCC(N)C(=O)NC(Cl)C(=O)O + Cl | chlorination of a saturated carbon | -110.4 |
| CCC(N)C(=O)NCC(C)(C)C + O → CC(C)(C)CN + CCC(N)C(=O)O | hydrolysis of the C(=O)-N bond | 39.7 |
| CCC(N)C(=O)NCC(C)=O + O → CCC(N)C(=O)NCC(C)(O)O | hydration of the carbonyl group | -31.9 |